# Bond strengths, calculated (isolated molecules, 298.15 K, ±2 kJ/mol)

## C=C(C)CC(N)CC#N

bond: radicals formed, bond dissociation enthalpy (kJ/mol)
- C-C: [CH2]C(N)CC(=C)C + [C]#N, 512.2
- C-H: [CH]=C(C)CC(N)CC#N + [H] (hydrogen atom), 469.5
- N-H: C=C(C)CC([NH])CC#N + [H] (hydrogen atom), 427.8
- C-C: C=[C]C + [CH2]C(N)CC#N, 417.7
- C-C: C=[C]CC(N)CC#N + [CH3] (methyl radical), 416.5
- C-H: C=C(C)CC(N)[CH]C#N + [H] (hydrogen atom), 392.8
- C-H: C=C(C)C[C](N)CC#N + [H] (hydrogen atom), 381.1
- C-H: [CH2]C(=C)CC(N)CC#N + [H] (hydrogen atom), 370.9
- C-H: C=C(C)[CH]C(N)CC#N + [H] (hydrogen atom), 369.3
- C-N: C=C(C)C[CH]CC#N + [NH2] (amino radical), 369.2
- C-C: C=C(C)C[CH]N + [CH2]C#N, 322.8
- C-C: [CH2]C(=C)C + N#CC[CH]N, 297.1

## O=S(=O)(NCBr)c1cccc(C2CC2)c1

- C-H: O=S(=O)(NCBr)c1[c]ccc(C2CC2)c1 + [H] (hydrogen atom), 480.5
- C-C: O=S(=O)(NCBr)c1c[c]ccc1 + [CH]1CC1, 478.5
- C-H: O=S(=O)(NCBr)c1[c]c(C2CC2)ccc1 + [H] (hydrogen atom), 476.8
- C-H: O=S(=O)(NCBr)c1cc[c]c(C2CC2)c1 + [H] (hydrogen atom), 473.5
- C-H: O=S(=O)(NCBr)c1c[c]cc(C2CC2)c1 + [H] (hydrogen atom), 473.2
- C-H: O=S(=O)(NCBr)c1cccc(C2[CH]C2)c1 + [H] (hydrogen atom), 453.6
- N-H: O=S(=O)([N]CBr)c1cccc(C2CC2)c1 + [H] (hydrogen atom), 440.2
- C-H: O=S(=O)(NCBr)c1cccc([C]2CC2)c1 + [H] (hydrogen atom), 426.5
- C-H: O=S(=O)(N[CH]Br)c1cccc(C2CC2)c1 + [H] (hydrogen atom), 403.1
- C-N: [NH]S(=O)(=O)c1cccc(C2CC2)c1 + [CH2]Br, 378.4
- C-S: O=[S](=O)NCBr + [c]1cccc(C2CC2)c1, 364.0
- N-S: O=[S](=O)c1cccc(C2CC2)c1 + [NH]CBr, 313.5
- C-Br: [CH2]NS(=O)(=O)c1cccc(C2CC2)c1 + [Br] (bromine atom), 281.8

## COC(=O)c1cc(CN)no1

- C-H: COC(=O)c1[c]c(CN)no1 + [H] (hydrogen atom), 511.5
- C-C: CO[C]=O + NCc1c[c]on1, 459.3
- C-C: COC(=O)c1c[c]no1 + [CH2]N, 427.5
- C-O: C[O] (methoxy radical) + NCc1cc([C]=O)on1, 422.3
- N-H: COC(=O)c1cc(C[NH])no1 + [H] (hydrogen atom), 421.3
- C-H: [CH2]OC(=O)c1cc(CN)no1 + [H] (hydrogen atom), 416.6
- C-O: [CH3] (methyl radical) + NCc1cc(C([O])=O)on1, 375.6
- C-H: COC(=O)c1cc([CH]N)no1 + [H] (hydrogen atom), 348.2
- C-N: [CH2]c1cc(C(=O)OC)on1 + [NH2] (amino radical), 320.6

## CS(=O)(=O)C1CC(N)OC1=O

- N-H: CS(=O)(=O)C1CC([NH])OC1=O + [H] (hydrogen atom), 442.4
- C-H: [CH2]S(=O)(=O)C1CC(N)OC1=O + [H] (hydrogen atom), 438.1
- C-H: CS(=O)(=O)C1[CH]C(N)OC1=O + [H] (hydrogen atom), 420.8
- C-H: CS(=O)(=O)C1C[C](N)OC1=O + [H] (hydrogen atom), 414.8
- C-H: CS(=O)(=O)[C]1CC(N)OC1=O + [H] (hydrogen atom), 412.6
- C-N: CS(=O)(=O)C1C[CH]OC1=O + [NH2] (amino radical), 396.5
- C-S: [CH3] (methyl radical) + NC1CC([S](=O)=O)C(=O)O1, 316.5
- C-S: C[S](=O)=O + NC1C[CH]C(=O)O1, 281.3

## CC(C)C1CC(=O)N(Br)C1

- C-H: [CH2]C(C)C1CC(=O)N(Br)C1 + [H] (hydrogen atom), 427.3
- C-H: C[C](C)C1CC(=O)N(Br)C1 + [H] (hydrogen atom), 409.6
- C-H: CC(C)[C]1CC(=O)N(Br)C1 + [H] (hydrogen atom), 409.0
- C-H: CC(C)C1[CH]C(=O)N(Br)C1 + [H] (hydrogen atom), 399.6
- C-H: CC(C)C1[CH]N(Br)C(=O)C1 + [H] (hydrogen atom), 395.0
- C-C: [CH3] (methyl radical) + C[CH]C1CC(=O)N(Br)C1, 372.2
- C-C: C[CH]C (isopropyl radical) + O=C1C[CH]CN1Br, 365.8
- Br-N: CC(C)C1C[N]C(=O)C1 + [Br] (bromine atom), 229.3

## O=C(Nc1ccccn1)c1nccs1

- C-H: O=C(Nc1ccccn1)c1nc[c]s1 + [H] (hydrogen atom), 496.7
- C-N: [NH]C(=O)c1nccs1 + [c]1ccccn1, 482.9
- C-H: O=C(Nc1ccccn1)c1n[c]cs1 + [H] (hydrogen atom), 480.9
- C-H: O=C(Nc1[c]cccn1)c1nccs1 + [H] (hydrogen atom), 478.4
- C-H: O=C(Nc1cc[c]cn1)c1nccs1 + [H] (hydrogen atom), 478.4
- C-H: O=C(Nc1c[c]ccn1)c1nccs1 + [H] (hydrogen atom), 470.3
- N-H: O=C([N]c1ccccn1)c1nccs1 + [H] (hydrogen atom), 467.6
- C-H: O=C(Nc1ccc[c]n1)c1nccs1 + [H] (hydrogen atom), 452.0
- C-C: O=[C]Nc1ccccn1 + [c]1nccs1, 434.0
- C-N: O=[C]c1nccs1 + [NH]c1ccccn1, 388.9

## C=CC1(OC)CCC1Cl

- C-H: [CH]=CC1(OC)CCC1Cl + [H] (hydrogen atom), 465.2
- C-H: C=[C]C1(OC)CCC1Cl + [H] (hydrogen atom), 456.1
- C-H: C=CC1(OC)[CH]CC1Cl + [H] (hydrogen atom), 426.6
- C-H: C=CC1(OC)C[CH]C1Cl + [H] (hydrogen atom), 423.7
- C-H: C=CC1(OC)CC[C]1Cl + [H] (hydrogen atom), 412.7
- C-H: [CH2]OC1(C=C)CCC1Cl + [H] (hydrogen atom), 403.8
- C-C: [CH]=C (vinyl radical) + CO[C]1CCC1Cl, 401.4
- C-Cl: C=CC1(OC)[CH]CC1 + [Cl] (chlorine atom), 367.9
- C-O: C=CC1([O])CCC1Cl + [CH3] (methyl radical), 347.4
- C-O: C=C[C]1CCC1Cl + C[O] (methoxy radical), 308.6

## CCc1coc(C(C)=O)n1

- C-H: CCc1[c]oc(C(C)=O)n1 + [H] (hydrogen atom), 507.2
- C-C: [CH2]C (ethyl radical) + CC(=O)c1n[c]co1, 464.0
- C-C: CCc1co[c]n1 + C[C]=O (acetyl radical), 430.8
- C-H: [CH2]Cc1coc(C(C)=O)n1 + [H] (hydrogen atom), 427.5
- C-H: [CH2]C(=O)c1nc(CC)co1 + [H] (hydrogen atom), 400.6
- C-H: C[CH]c1coc(C(C)=O)n1 + [H] (hydrogen atom), 372.5
- C-C: CCc1coc([C]=O)n1 + [CH3] (methyl radical), 372.3
- C-C: [CH3] (methyl radical) + [CH2]c1coc(C(C)=O)n1, 333.6